## Calculated conformers (isolated molecules, atoms numbered as in the SMILES, hydrogens last, machine-learned potential, ±0.1 kcal/mol)

### CCC=C=Cc1ccc(C)cc1

| conformer | shape | energy above the lowest (kcal/mol) |
| --- | --- | --- |
| 1 | C1-C2-C3-C4 0°; C4-C5-C6-C7 180° | 0.00 |
| 2 | C1-C2-C3-C4 1°; C4-C5-C6-C7 180° | 0.01 |
| 3 | C1-C2-C3-C4 119°; C4-C5-C6-C7 0° | 0.45 |
| 4 | C1-C2-C3-C4 -116°; C4-C5-C6-C7 -1° | 0.50 |

### CCC=C=Cc1ccc(Cl)cc1

| conformer | shape | energy above the lowest (kcal/mol) |
| --- | --- | --- |
| 1 | C1-C2-C3-C4 -1°; C4-C5-C6-C7 -2° | 0.00 |
| 2 | C1-C2-C3-C4 -115°; C4-C5-C6-C7 1° | 0.43 |
| 3 | C1-C2-C3-C4 -121°; C4-C5-C6-C7 -4° | 0.45 |
| 4 | C1-C2-C3-C4 117°; C4-C5-C6-C7 1° | 0.49 |

### CCC=C=Cc1cccs1

| conformer | shape | energy above the lowest (kcal/mol) |
| --- | --- | --- |
| 1 | C1-C2-C3-C4 114°; C4-C5-C6-C7 -180° | 0.00 |
| 2 | C1-C2-C3-C4 116°; C4-C5-C6-C7 179° | 0.14 |
| 3 | C1-C2-C3-C4 -2°; C4-C5-C6-C7 1° | 0.56 |
| 4 | C1-C2-C3-C4 117°; C4-C5-C6-C7 1° | 1.08 |

### CN(C)C=C=CB(O)O

| conformer | shape | energy above the lowest (kcal/mol) |
| --- | --- | --- |
| 1 | C1-N2-C4-C5 -138°; C5-C6-B7-O8 -1°; C6-B7-O8-H18 -1°; C6-B7-O9-H19 -180° | 0.00 |
| 2 | C1-N2-C4-C5 -9°; C5-C6-B7-O8 1°; C6-B7-O8-H18 1°; C6-B7-O9-H19 -180° | 0.19 |
| 3 | C1-N2-C4-C5 141°; C5-C6-B7-O8 179°; C6-B7-O8-H18 0°; C6-B7-O9-H19 -1° | 2.30 |
| 4 | C1-N2-C4-C5 135°; C5-C6-B7-O8 -4°; C6-B7-O8-H18 179°; C6-B7-O9-H19 -1° | 2.85 |
| 5 | C1-N2-C4-C5 138°; C5-C6-B7-O8 2°; C6-B7-O8-H18 -179°; C6-B7-O9-H19 -180° | 5.35 |

### CN(C)C=C=CCC(=O)O

| conformer | shape | energy above the lowest (kcal/mol) |
| --- | --- | --- |
| 1 | C1-N2-C4-C5 141°; C5-C6-C7-C8 124°; C6-C7-C8-O9 3°; C7-C8-O10-H21 -180° | 0.00 |
| 2 | C1-N2-C4-C5 8°; C5-C6-C7-C8 -121°; C6-C7-C8-O9 -3°; C7-C8-O10-H21 179° | 0.10 |
| 3 | C1-N2-C4-C5 -140°; C5-C6-C7-C8 130°; C6-C7-C8-O9 17°; C7-C8-O10-H21 -178° | 0.12 |
| 4 | C1-N2-C4-C5 9°; C5-C6-C7-C8 -116°; C6-C7-C8-O9 121°; C7-C8-O10-H21 179° | 0.54 |

### CN(C)C=C=CCF

| conformer | shape | energy above the lowest (kcal/mol) |
| --- | --- | --- |
| 1 | C1-N2-C4-C5 8°; C5-C6-C7-F8 121° | 0.00 |
| 2 | C1-N2-C4-C5 -8°; C5-C6-C7-F8 122° | 0.17 |
| 3 | C1-N2-C4-C5 -139°; C5-C6-C7-F8 -124° | 0.25 |